Bond lengths and angles, calculated (gas phase, atoms numbered as in the SMILES, hydrogens last):

O/N=C(\CCl)c1ccncc1

bond: length (Å)
O1-N2: 1.390
N2=C3: 1.284
C3-C4: 1.496
C4-Cl5: 1.790
C3-C6: 1.477
C6:C7: 1.395
C7:C8: 1.386
C8:N9: 1.338
N9:C10: 1.332
C10:C11: 1.391
C11:C6: 1.393

angle: value (degrees)
O1-N2-C3: 112.2
N2-C3-C4: 123.2
N2-C3-C6: 116.6
C4-C3-C6: 120.2
C3-C4-Cl5: 110.5
C3-C6-C7: 121.4
C3-C6-C11: 121.1
C7-C6-C11: 117.5
C6-C7-C8: 118.9
C7-C8-N9: 124.1
C8-N9-C10: 116.6
N9-C10-C11: 124.0
C10-C11-C6: 118.9

C=C[C@H](CBr)CC=O

bond: length (Å)
C1=C2: 1.332
C2-C3: 1.500
C3-C4: 1.524
C4-Br5: 1.955
C3-C6: 1.525
C6-C7: 1.502
C7=O8: 1.208

angle: value (degrees)
C1-C2-C3: 123.8
C2-C3-C4: 111.9
C2-C3-C6: 110.7
C4-C3-C6: 112.6
C3-C4-Br5: 112.9
C3-C6-C7: 114.6
C6-C7-O8: 124.6

C/C=C\c1cccc(C=O)c1

bond: length (Å)
C1-C2: 1.496
C2=C3: 1.340
C3-C4: 1.471
C4:C5: 1.404
C5:C6: 1.387
C6:C7: 1.391
C7:C8: 1.392
C8-C9: 1.478
C9=O10: 1.210
C8:C11: 1.395
C11:C4: 1.393

angle: value (degrees)
C1-C2-C3: 127.6
C2-C3-C4: 127.4
C3-C4-C5: 118.9
C3-C4-C11: 122.9
C5-C4-C11: 118.2
C4-C5-C6: 121.5
C5-C6-C7: 119.7
C6-C7-C8: 119.5
C7-C8-C9: 119.2
C7-C8-C11: 120.6
C9-C8-C11: 120.2
C8-C9-O10: 124.5
C8-C11-C4: 120.5